# Calculated geometry and vibrations of C1=C([C@H]2CO2)C[C@H]1C1CCC1, C10H14O (isolated molecules, Å, at the energy minimum)

25
C1=C([C@H]2CO2)C[C@H]1C1CCC1 C10H14O
C 1.8052 -0.2378 0.0381
C 1.0989 -1.3136 0.4188
C 1.2763 -2.3416 1.4466
C 0.1168 -2.9881 2.0688
O 0.8761 -3.6722 1.0763
C 0.0175 -1.1188 -0.6223
C 0.8286 0.1501 -1.0561
C 0.1450 1.4915 -0.9128
C -0.5918 1.8499 0.3991
C -1.6672 2.5585 -0.4556
C -1.1771 1.7447 -1.6734
H 2.7306 0.2036 0.3834
H 2.2000 -2.3010 2.0124
H -0.8768 -2.6905 1.7577
H 0.2070 -3.3841 3.0721
H -0.9824 -0.9169 -0.2369
H -0.0418 -1.9030 -1.3756
H 1.2378 0.0536 -2.0652
H 0.8589 2.2848 -1.1489
H -0.0526 2.4418 1.1356
H -0.9915 0.9615 0.8880
H -1.4441 3.6177 -0.5726
H -2.7069 2.4473 -0.1566
H -1.1249 2.2445 -2.6385
H -1.7417 0.8181 -1.7823

Frequencies (harmonic, cm-1): 44, 70, 89, 127, 166, 187, 253, 327, 359, 487, 508, 541, 622, 651, 737, 786, 832, 848, 863, 891, 908, 935, 944, 957, 970, 985, 991, 1003, 1052, 1096, 1103, 1126, 1155, 1159, 1170, 1197, 1206, 1221, 1231, 1248, 1257, 1264, 1267, 1276, 1290, 1334, 1357, 1380, 1408, 1475, 1487, 1493, 1518, 1524, 1687, 3032, 3044, 3055, 3056, 3063, 3068, 3109, 3110, 3112, 3117, 3132, 3145, 3190, 3205
Zero-point energy: 136.5 kcal/mol
Entropy at 298.15 K (vibrations below 60 cm^-1 counted as 60): 422.8 J/(mol K)
Rotational constants (GHz): 2.700, 0.556, 0.531